Calculated conformers (gas phase, atoms numbered as in the SMILES, hydrogens last, ±0.4 kJ/mol)

CS(=O)(=O)[C@]12CCCC[C@H]1CC2

conformer	shape	energy above the lowest (kJ/mol)
1	C1-S2-C5-C6 -70°	0.0
2	C1-S2-C5-C6 60°	4.0
3	C1-S2-C5-C6 177°; S2 on C5 axial; C12 on C5 axial; C11 on C10 axial	6.3
4	C1-S2-C5-C6 -57°	7.7
5	C1-S2-C5-C6 67°	11.1

CC#CC[C@H](Cl)C(C)=O

conformer	shape	energy above the lowest (kJ/mol)
1	C3-C4-C5-Cl6 178°; C4-C5-C7-C8 49°	0.0
2	C3-C4-C5-Cl6 -172°; C4-C5-C7-C8 -157°	0.8
3	C3-C4-C5-Cl6 65°; C4-C5-C7-C8 105°	0.8
4	C3-C4-C5-Cl6 -65°; C4-C5-C7-C8 -176°	2.5
5	C3-C4-C5-Cl6 -62°; C4-C5-C7-C8 91°	4.5

18
CC#CC[C@H](Cl)C(C)=O conformer 1, 0.0 kJ/mol
C -2.2543 1.6505 1.7570
C -1.6355 0.5648 1.0032
C -1.1354 -0.3387 0.3802
C -0.4782 -1.3684 -0.4226
C 0.3226 -0.7265 -1.5512
Cl 1.1700 -2.0076 -2.4737
C 1.3732 0.2691 -1.0672
C 2.2939 -0.1721 0.0366
O 1.4225 1.3694 -1.5633
H -2.5625 1.3076 2.7427
H -3.1319 2.0267 1.2354
H -1.5549 2.4743 1.8844
H 0.1866 -1.9705 0.1976
H -1.2122 -2.0459 -0.8575
H -0.3249 -0.2093 -2.2525
H 1.7487 -0.1287 0.9809
H 3.1432 0.5015 0.0853
H 2.6291 -1.1964 -0.1152

18
CC#CC[C@H](Cl)C(C)=O conformer 2, 0.8 kJ/mol
C -3.0591 -0.3439 -1.5172
C -1.8257 0.3386 -1.1378
C -0.8012 0.9076 -0.8524
C 0.4478 1.5522 -0.4490
C 1.0389 0.8212 0.7434
Cl 2.4475 1.7223 1.3953
C 1.5645 -0.5712 0.3847
C 1.6683 -1.5492 1.5194
O 1.8753 -0.8348 -0.7510
H -3.2852 -0.1676 -2.5669
H -3.8991 0.0114 -0.9237
H -2.9643 -1.4176 -1.3676
H 1.1681 1.5304 -1.2658
H 0.2684 2.5912 -0.1760
H 0.3216 0.7595 1.5588
H 2.1737 -1.0916 2.3688
H 2.1990 -2.4384 1.1957
H 0.6614 -1.8200 1.8411

18
CC#CC[C@H](Cl)C(C)=O conformer 3, 0.8 kJ/mol
C 0.4863 -1.3981 -2.7841
C 0.8031 -0.5438 -1.6438
C 1.0746 0.1590 -0.7026
C 1.3769 1.0035 0.4508
C 0.4835 0.7126 1.6583
Cl 0.7792 -0.9344 2.2775
C -0.9805 0.9722 1.2982
C -1.9155 -0.1741 1.0669
O -1.3098 2.1309 1.1822
H 1.3188 -1.4247 -3.4846
H -0.3909 -1.0295 -3.3123
H 0.2868 -2.4167 -2.4567
H 2.4173 0.8739 0.7471
H 1.2276 2.0534 0.1936
H 0.7422 1.3955 2.4630
H -2.0607 -0.7282 1.9934
H -2.8629 0.2125 0.7062
H -1.4761 -0.8637 0.3470

18
CC#CC[C@H](Cl)C(C)=O conformer 4, 2.5 kJ/mol
C 3.2603 0.6317 2.2919
C 2.3005 0.5709 1.1940
C 1.5151 0.5099 0.2814
C 0.5407 0.4307 -0.8031
C -0.7458 -0.2500 -0.3694
Cl -0.4482 -1.9686 0.0414
C -1.8220 -0.2051 -1.4540
C -3.1720 -0.7653 -1.1033
O -1.5780 0.2897 -2.5294
H 2.9869 1.4080 3.0037
H 4.2587 0.8502 1.9178
H 3.2966 -0.3186 2.8213
H 0.9537 -0.1021 -1.6587
H 0.2824 1.4308 -1.1533
H -1.1328 0.2023 0.5430
H -3.5381 -0.3053 -0.1853
H -3.8623 -0.5743 -1.9183
H -3.0956 -1.8352 -0.9199

O=C(CS)c1cccc(S)c1

conformer	shape	energy above the lowest (kJ/mol)
1	O1-C2-C3-S4 -98°; C2-C3-S4-H14 58°; O1-C2-C5-C6 175°; C8-C9-S10-H18 -179°	0.0
2	O1-C2-C3-S4 99°; C2-C3-S4-H14 -59°; O1-C2-C5-C6 -177°; C8-C9-S10-H18 2°	1.2
3	O1-C2-C3-S4 -99°; C2-C3-S4-H14 57°; O1-C2-C5-C6 -5°; C8-C9-S10-H18 177°	1.5
4	O1-C2-C3-S4 -3°; C2-C3-S4-H14 4°; O1-C2-C5-C6 1°; C8-C9-S10-H18 2°	2.3
5	O1-C2-C3-S4 -102°; C2-C3-S4-H14 -66°; O1-C2-C5-C6 -169°; C8-C9-S10-H18 2°	3.9

19
O=C(CS)c1cccc(S)c1 conformer 1, 0.0 kJ/mol
O 1.8669 -1.6776 -0.5796
C 0.8051 -1.1890 -0.9101
C 0.2148 -1.5492 -2.2552
S 0.6063 -0.2655 -3.4788
C 0.0856 -0.2313 -0.0184
C -1.0854 0.4213 -0.4013
C -1.7076 1.2920 0.4862
C -1.1739 1.5112 1.7478
C -0.0002 0.8586 2.1352
S 0.6199 1.1821 3.7527
C 0.6260 -0.0079 1.2484
H -0.8704 -1.6146 -2.2289
H 0.6286 -2.5032 -2.5665
H 1.9341 -0.3632 -3.3476
H -1.5035 0.2766 -1.3858
H -2.6110 1.8066 0.1929
H -1.6637 2.1894 2.4337
H 1.6932 0.3917 3.6599
H 1.5353 -0.5281 1.5154

19
O=C(CS)c1cccc(S)c1 conformer 2, 1.2 kJ/mol
O 1.5816 -1.4850 -1.6120
C 1.4399 -0.4343 -1.0195
C 2.4489 0.6727 -1.2298
S 1.8171 1.8815 -2.4291
C 0.2783 -0.2138 -0.1063
C 0.0512 0.9972 0.5467
C -1.0467 1.1272 1.3887
C -1.9140 0.0616 1.5874
C -1.6907 -1.1523 0.9344
S -2.7416 -2.5521 1.1399
C -0.5959 -1.2829 0.0870
H 2.6474 1.2332 -0.3191
H 3.3715 0.2306 -1.5925
H 1.6630 1.0038 -3.4270
H 0.7044 1.8426 0.3920
H -1.2318 2.0648 1.8929
H -2.7623 0.1741 2.2485
H -3.6209 -1.9593 1.9527
H -0.3994 -2.2096 -0.4348

19
O=C(CS)c1cccc(S)c1 conformer 3, 1.5 kJ/mol
O 0.8404 2.3261 -1.3435
C 0.8383 1.1323 -1.1198
C 1.5730 0.2059 -2.0639
S 0.4119 -0.5564 -3.2343
C 0.1074 0.5720 0.0561
C -0.4853 1.4710 0.9432
C -1.1681 0.9943 2.0521
C -1.2718 -0.3729 2.2811
C -0.6850 -1.2765 1.3955
S -0.8601 -2.9962 1.7426
C 0.0080 -0.7998 0.2852
H 2.0573 -0.6183 -1.5449
H 2.3192 0.7849 -2.5989
H -0.0577 0.5977 -3.7215
H -0.3978 2.5289 0.7455
H -1.6262 1.6860 2.7442
H -1.8100 -0.7393 3.1450
H -0.2393 -3.4357 0.6440
H 0.4459 -1.5041 -0.4076

19
O=C(CS)c1cccc(S)c1 conformer 4, 2.3 kJ/mol
O -0.5442 -1.8766 -1.9589
C -0.2682 -1.5701 -0.8197
C -0.0656 -2.6072 0.2720
S -0.3462 -4.3059 -0.2673
C -0.1045 -0.1339 -0.4371
C -0.2909 0.8350 -1.4244
C -0.1505 2.1763 -1.1042
C 0.1755 2.5642 0.1911
C 0.3628 1.6016 1.1807
S 0.7789 2.0056 2.8450
C 0.2219 0.2515 0.8616
H -0.7417 -2.3777 1.0955
H 0.9529 -2.5022 0.6480
H -0.5497 -3.9681 -1.5479
H -0.5441 0.5182 -2.4249
H -0.2943 2.9318 -1.8632
H 0.2835 3.6133 0.4290
H 0.7554 3.3325 2.6888
H 0.3690 -0.4883 1.6361

COc1ccc([C@H](NC(C)C)C(=O)O)cc1

conformer	shape	energy above the lowest (kJ/mol)
1	C1-O2-C3-C4 179°; C5-C6-C7-N8 62°; C6-C7-N8-C9 140°; C7-N8-C9-C10 -171°; C6-C7-C12-O13 -76°; hydrogen bond O14-H···N8 1.91 Å	0.0
2	C1-O2-C3-C4 180°; C5-C6-C7-N8 -97°; C6-C7-N8-C9 140°; C7-N8-C9-C10 -171°; C6-C7-C12-O13 -77°; hydrogen bond O14-H···N8 1.91 Å	0.0
3	C1-O2-C3-C4 -180°; C5-C6-C7-N8 58°; C6-C7-N8-C9 47°; C7-N8-C9-C10 -173°; C6-C7-C12-O13 93°	1.4
4	C1-O2-C3-C4 179°; C5-C6-C7-N8 -120°; C6-C7-N8-C9 48°; C7-N8-C9-C10 -172°; C6-C7-C12-O13 93°	1.9
5	C1-O2-C3-C4 0°; C5-C6-C7-N8 75°; C6-C7-N8-C9 79°; C7-N8-C9-C10 77°; C6-C7-C12-O13 -38°; hydrogen bond O14-H···N8 1.88 Å	4.2

C[S@](=O)[C@H]1CC[C@@H]1c1ccccc1

conformer	shape	energy above the lowest (kJ/mol)
1	C1-S2-C4-C5 66°; C6-C7-C8-C9 136°	0.0
2	C1-S2-C4-C5 66°; C6-C7-C8-C9 -171°	1.1
3	C1-S2-C4-C5 -177°; C6-C7-C8-C9 -54°	3.8
4	C1-S2-C4-C5 74°; C6-C7-C8-C9 -27°	8.6
5	C1-S2-C4-C5 -70°; C6-C7-C8-C9 -145°	9.7

C[S@](=O)[C@@H]1CC[C@H]1c1ccccc1

conformer	shape	energy above the lowest (kJ/mol)
1	C1-S2-C4-C5 172°; C6-C7-C8-C9 -126°	0.0
2	C1-S2-C4-C5 -70°; C6-C7-C8-C9 150°	5.6
3	C1-S2-C4-C5 -84°; C6-C7-C8-C9 -174°	14.3